Conformers (computed, isolated molecules, atoms numbered as in the SMILES, hydrogens last, ±0.4 kJ/mol)

NC[C@@H](Cc1ccc(Cl)cc1)[C@H]1CO1:

conformer  shape                                                                                                                        relative energy (kJ/mol)
1          H15-N1-C2-C3 66°; N1-C2-C3-C4 57°; C2-C3-C4-C5 62°; C3-C4-C5-C6 -90°; C2-C3-C12-C13 100°                                     0.0
2          H15-N1-C2-C3 -171°; N1-C2-C3-C4 174°; C2-C3-C4-C5 -64°; C3-C4-C5-C6 -70°; C2-C3-C12-C13 96°                                  3.0
3          H15-N1-C2-C3 174°; N1-C2-C3-C4 176°; C2-C3-C4-C5 64°; C3-C4-C5-C6 85°; C2-C3-C12-C13 107°                                    3.1
4          H15-N1-C2-C3 81°; N1-C2-C3-C4 -60°; C2-C3-C4-C5 -60°; C3-C4-C5-C6 109°; C2-C3-C12-C13 93°                                    3.4
5          H15-N1-C2-C3 71°; N1-C2-C3-C4 164°; C2-C3-C4-C5 -179°; C3-C4-C5-C6 74°; C2-C3-C12-C13 -49°; hydrogen bond N1-H···O14 2.22 Å  6.1

NC[C@@H](Cc1ccc(Cl)cc1)[N+](=O)[O-]:

conformer  shape                                                                                        relative energy (kJ/mol)
1          H15-N1-C2-C3 -54°; N1-C2-C3-C4 -176°; C2-C3-C4-C5 180°; C3-C4-C5-C6 83°; C2-C3-N12-O13 -65°  0.0
2          H15-N1-C2-C3 81°; N1-C2-C3-C4 -179°; C2-C3-C4-C5 -64°; C3-C4-C5-C6 106°; C2-C3-N12-O13 156°  0.6
3          H15-N1-C2-C3 -161°; N1-C2-C3-C4 70°; C2-C3-C4-C5 -176°; C3-C4-C5-C6 84°; C2-C3-N12-O13 108°  3.1
4          H15-N1-C2-C3 64°; N1-C2-C3-C4 -53°; C2-C3-C4-C5 -175°; C3-C4-C5-C6 85°; C2-C3-N12-O13 97°    3.6
5          H15-N1-C2-C3 76°; N1-C2-C3-C4 62°; C2-C3-C4-C5 58°; C3-C4-C5-C6 85°; C2-C3-N12-O13 165°      3.8

NC[C@@H](Cc1ccc(Cl)cc1)c1ccncc1:

conformer  shape                                                                                        relative energy (kJ/mol)
1          H18-N1-C2-C3 66°; N1-C2-C3-C4 176°; C2-C3-C4-C5 -174°; C3-C4-C5-C6 -95°; C2-C3-C12-C13 -57°  0.0
2          H18-N1-C2-C3 169°; N1-C2-C3-C4 -60°; C2-C3-C4-C5 -62°; C3-C4-C5-C6 -77°; C2-C3-C12-C13 91°   0.3
3          H18-N1-C2-C3 -60°; N1-C2-C3-C4 179°; C2-C3-C4-C5 -172°; C3-C4-C5-C6 85°; C2-C3-C12-C13 129°  0.4
4          H18-N1-C2-C3 66°; N1-C2-C3-C4 59°; C2-C3-C4-C5 61°; C3-C4-C5-C6 91°; C2-C3-C12-C13 145°      0.9
5          H18-N1-C2-C3 160°; N1-C2-C3-C4 62°; C2-C3-C4-C5 -173°; C3-C4-C5-C6 83°; C2-C3-C12-C13 125°   3.6

NC[C@@H](Cc1ccc(F)cc1)C(=O)O:

conformer  shape                                                                                                                           relative energy (kJ/mol)
1          H15-N1-C2-C3 -164°; N1-C2-C3-C4 -60°; C2-C3-C4-C5 -56°; C3-C4-C5-C6 114°; C2-C3-C12-O13 143°; hydrogen bond O14-H···N1 1.80 Å   0.0
2          H15-N1-C2-C3 -78°; N1-C2-C3-C4 168°; C2-C3-C4-C5 -156°; C3-C4-C5-C6 -97°; C2-C3-C12-O13 -130°; hydrogen bond O14-H···N1 1.80 Å  3.1
3          H15-N1-C2-C3 76°; N1-C2-C3-C4 171°; C2-C3-C4-C5 62°; C3-C4-C5-C6 84°; C2-C3-C12-O13 -6°                                         4.1
4          H15-N1-C2-C3 76°; N1-C2-C3-C4 67°; C2-C3-C4-C5 -171°; C3-C4-C5-C6 85°; C2-C3-C12-O13 -85°                                       5.2

NC[C@@H](Cc1ccc(F)cc1)c1ccco1:

conformer  shape                                                                                         relative energy (kJ/mol)
1          H17-N1-C2-C3 180°; N1-C2-C3-C4 173°; C2-C3-C4-C5 -176°; C3-C4-C5-C6 87°; C2-C3-C12-C13 117°   0.0
2          H17-N1-C2-C3 -58°; N1-C2-C3-C4 178°; C2-C3-C4-C5 -175°; C3-C4-C5-C6 90°; C2-C3-C12-C13 121°   0.1
3          H17-N1-C2-C3 68°; N1-C2-C3-C4 59°; C2-C3-C4-C5 61°; C3-C4-C5-C6 83°; C2-C3-C12-C13 -11°       0.6
4          H17-N1-C2-C3 -178°; N1-C2-C3-C4 173°; C2-C3-C4-C5 -64°; C3-C4-C5-C6 108°; C2-C3-C12-C13 113°  3.8
5          H17-N1-C2-C3 -53°; N1-C2-C3-C4 -59°; C2-C3-C4-C5 -171°; C3-C4-C5-C6 90°; C2-C3-C12-C13 113°   4.7

NC[C@@H](Cc1ccc(F)cc1)c1cccs1:

conformer  shape                                                                                        relative energy (kJ/mol)
1          H17-N1-C2-C3 62°; N1-C2-C3-C4 174°; C2-C3-C4-C5 -174°; C3-C4-C5-C6 -95°; C2-C3-C12-C13 124°  0.0
2          H17-N1-C2-C3 59°; N1-C2-C3-C4 178°; C2-C3-C4-C5 -175°; C3-C4-C5-C6 84°; C2-C3-C12-C13 131°   0.1
3          H17-N1-C2-C3 174°; N1-C2-C3-C4 -59°; C2-C3-C4-C5 -60°; C3-C4-C5-C6 99°; C2-C3-C12-C13 -90°   1.5
4          H17-N1-C2-C3 -175°; N1-C2-C3-C4 59°; C2-C3-C4-C5 63°; C3-C4-C5-C6 87°; C2-C3-C12-C13 -29°    2.6
5          H17-N1-C2-C3 64°; N1-C2-C3-C4 174°; C2-C3-C4-C5 -176°; C3-C4-C5-C6 86°; C2-C3-C12-C13 -53°   3.0